Distorted molecules, calculated positions (Å) and forces (eV/Å, ±0.009). Atoms in the order of the SMILES, hydrogens last

**COc1ccc(-c2cccc(CCF)c2)cc1**

Energy above the relaxed shape: 0.430 eV

atom x y z Fx Fy Fz
C1 5.314 0.836 2.194 1.373 -1.318 -0.645
O2 4.019 0.669 2.685 -0.555 -0.276 -0.144
C3 3.021 0.373 1.764 1.208 0.876 2.538
C4 1.754 0.256 2.346 -0.093 -0.095 -0.967
C5 0.690 0.034 1.501 -0.400 -0.014 0.334
C6 0.850 -0.076 0.107 -1.037 -0.521 -0.004
C7 -0.338 -0.382 -0.774 1.071 0.579 0.633
C8 -0.187 -1.245 -1.878 -1.035 0.940 1.232
C9 -1.287 -1.473 -2.662 -1.084 -0.134 -0.806
C10 -2.545 -0.861 -2.409 1.575 -0.580 -0.414
C11 -2.646 0.004 -1.350 -0.508 0.857 1.050
C12 -3.945 0.676 -1.023 -1.272 0.316 -0.023
C13 -4.752 -0.167 -0.001 1.970 -0.186 -0.355
F14 -5.938 0.399 0.288 -1.160 0.687 0.183
C15 -1.553 0.252 -0.513 0.467 -0.471 -0.334
C16 2.117 0.030 -0.391 2.007 0.189 -1.092
C17 3.256 0.291 0.441 -1.794 -0.694 -1.935
H18 5.718 -0.087 1.653 -0.658 0.910 0.743
H19 5.991 1.036 3.030 -0.400 -0.074 -0.013
H20 5.412 1.647 1.489 -0.233 0.461 -0.235
H21 1.653 0.351 3.410 -0.045 -0.014 0.214
H22 -0.300 -0.087 1.923 -0.006 0.014 0.003
H23 0.742 -1.732 -2.011 0.702 -0.416 -0.365
H24 -1.189 -2.125 -3.519 -0.085 -0.075 -0.004
H25 -3.377 -1.028 -3.072 -0.112 -0.079 -0.046
H26 -3.806 1.681 -0.561 0.038 -0.608 -0.512
H27 -4.559 0.778 -1.954 0.427 0.067 0.819
H28 -4.164 -0.236 0.938 -0.321 -0.186 -0.503
H29 -4.933 -1.152 -0.426 0.042 -0.153 0.163
H30 -1.623 0.955 0.321 -0.084 -0.217 -0.326
H31 2.321 -0.069 -1.481 -0.361 0.117 0.914
H32 4.223 0.368 -0.001 0.364 0.098 -0.105

**COCCSSCc1ccc(C)cc1**

Energy above the relaxed shape: 0.575 eV

atom x y z Fx Fy Fz
C1 1.465 3.827 0.158 1.890 0.250 -0.025
O2 1.015 2.649 0.748 -1.011 0.007 0.081
C3 -0.415 2.595 0.630 0.922 -2.105 1.142
C4 -0.829 1.210 1.224 0.213 1.733 1.356
S5 -2.633 0.982 1.207 0.307 -0.176 -0.783
S6 -3.014 0.842 -0.827 0.211 -0.626 0.495
C7 -2.742 -0.991 -1.150 -0.530 0.956 -0.584
C8 -1.386 -1.452 -0.824 1.920 -0.916 0.604
C9 -0.235 -1.131 -1.629 -3.850 1.211 -0.804
C10 1.011 -1.484 -1.295 1.821 -0.848 1.688
C11 1.263 -2.192 -0.072 -0.150 0.664 -1.488
C12 2.671 -2.520 0.327 -0.929 -1.327 -0.202
C13 0.155 -2.547 0.659 1.002 -1.756 2.711
C14 -1.134 -2.222 0.340 -2.343 1.075 -0.758
H15 1.221 3.873 -0.899 0.029 -0.135 -0.353
H16 2.587 3.849 0.286 -1.214 0.054 -0.225
H17 1.048 4.723 0.605 -0.153 0.171 0.380
H18 -0.867 3.415 1.171 -0.246 0.213 0.117
H19 -0.682 2.593 -0.400 -0.354 0.307 -0.951
H20 -0.546 1.212 2.314 -0.375 -0.019 -0.895
H21 -0.280 0.406 0.771 0.002 -0.322 -0.430
H22 -3.000 -1.082 -2.215 0.225 0.063 0.198
H23 -3.501 -1.515 -0.597 -0.200 -0.212 0.323
H24 -0.486 -0.504 -2.519 0.637 -0.640 0.634
H25 1.852 -1.192 -1.896 0.185 0.053 -0.244
H26 2.712 -3.476 0.876 0.051 0.377 -0.340
H27 3.088 -1.781 0.944 0.456 1.116 0.959
H28 3.282 -2.564 -0.553 0.397 -0.262 -0.412
H29 0.305 -3.154 1.614 -0.076 0.882 -1.334
H30 -1.998 -2.484 1.017 1.164 0.212 -0.858

**C=C[C@H](OC)OC/C=C/O**

Energy above the relaxed shape: 2.065 eV

atom x y z Fx Fy Fz
C1 1.949 -0.217 2.560 0.104 0.129 -0.098
C2 0.942 -0.895 2.018 -0.970 -0.011 -0.533
C3 0.784 -1.167 0.551 0.095 -0.359 -0.473
O4 1.782 -0.491 -0.152 -1.589 -0.264 0.372
C5 1.801 -0.836 -1.526 0.030 -0.096 -0.296
O6 -0.895 -0.749 -0.056 6.313 -5.074 1.430
C7 -0.859 0.529 0.265 -2.746 3.193 -0.110
C8 -2.136 0.778 -0.455 -1.017 2.516 -0.143
C9 -2.205 1.632 -1.475 -0.008 0.042 0.184
O10 -3.315 1.945 -2.195 -0.225 -0.084 -0.295
H11 2.004 -0.070 3.630 0.010 -0.069 -0.024
H12 2.732 0.199 1.944 -0.007 0.034 0.023
H13 0.157 -1.315 2.636 0.035 -0.009 0.002
H14 0.862 -2.243 0.358 -0.625 0.206 -0.270
H15 0.876 -0.537 -2.022 0.008 0.016 0.102
H16 1.934 -1.914 -1.651 -0.001 0.023 0.027
H17 2.642 -0.314 -1.969 0.021 0.010 0.018
H18 -0.959 0.736 1.333 0.123 -0.020 0.206
H19 -0.068 1.172 -0.127 0.317 -0.268 -0.208
H20 -3.017 0.235 -0.132 0.086 0.003 0.081
H21 -1.342 2.180 -1.828 -0.007 0.043 0.011
H22 -4.058 1.441 -1.851 0.053 0.038 -0.005

**CC(C)(C)c1cc(-c2ccccc2)n[nH]1**

Energy above the relaxed shape: 0.441 eV

atom x y z Fx Fy Fz
C1 1.874 1.759 2.009 0.036 -0.006 -0.018
C2 1.325 0.371 2.322 -0.001 -0.001 -0.020
C3 2.491 -0.590 2.574 0.005 0.022 -0.001
C4 0.444 0.448 3.573 -0.008 -0.044 0.018
C5 0.510 -0.118 1.157 -0.051 -0.015 -0.087
C6 0.196 0.449 -0.059 0.031 0.034 0.033
C7 -0.608 -0.506 -0.728 -0.041 -0.086 -0.003
C8 -1.217 -0.418 -2.060 -0.012 0.003 -0.010
C9 -1.030 0.713 -2.856 -0.003 0.007 -0.024
C10 -1.610 0.796 -4.117 -0.005 -0.016 0.024
C11 -2.386 -0.251 -4.599 0.020 0.028 -0.010
C12 -2.575 -1.383 -3.811 -0.016 -0.015 -0.004
C13 -1.997 -1.468 -2.553 0.016 0.016 0.022
N14 -0.780 -1.592 0.025 0.021 0.115 -0.087
N15 -0.096 -1.331 1.152 -0.010 5.704 -5.893
H16 2.468 2.118 2.850 -0.008 0.000 -0.002
H17 1.068 2.470 1.832 -0.009 0.006 0.001
H18 2.514 1.736 1.126 -0.011 0.004 0.013
H19 3.121 -0.675 1.689 -0.001 0.003 0.002
H20 3.103 -0.225 3.400 -0.001 -0.003 0.005
H21 2.138 -1.587 2.836 -0.007 -0.019 0.000
H22 -0.400 1.116 3.411 -0.010 0.018 -0.002
H23 0.050 -0.533 3.846 0.008 0.018 -0.008
H24 1.025 0.820 4.417 0.002 0.001 0.000
H25 0.503 1.417 -0.410 0.003 0.004 -0.009
H26 -0.429 1.535 -2.492 -0.001 -0.002 0.001
H27 -1.456 1.680 -4.720 -0.001 0.002 -0.004
H28 -2.838 -0.187 -5.579 0.000 -0.004 0.004
H29 -3.177 -2.203 -4.179 0.000 0.001 -0.002
H30 -2.142 -2.343 -1.936 -0.001 -0.005 -0.003
H31 -0.090 -1.939 1.792 0.054 -5.769 6.065

**CP(C)[C@H]1C[C@H]1/C=C/B(O)O**

Energy above the relaxed shape: 0.354 eV

atom x y z Fx Fy Fz
C1 0.023 0.782 2.320 0.820 -0.874 1.292
P2 -0.647 1.572 0.886 -1.412 0.443 -1.096
C3 -2.097 2.429 1.698 -0.954 -0.674 -2.284
C4 -1.579 0.157 0.167 -0.339 -0.275 0.629
C5 -1.927 0.077 -1.277 1.145 1.331 -0.737
C6 -0.891 -0.865 -0.738 0.698 0.740 0.046
C7 0.530 -0.648 -1.083 0.133 -1.710 -0.214
C8 1.448 -1.635 -1.237 -2.271 -1.566 0.959
B9 2.905 -1.435 -1.566 0.313 -0.181 -0.225
O10 3.823 -2.434 -1.676 0.334 -0.503 0.034
O11 3.326 -0.184 -1.792 0.727 1.114 -0.243
H12 -0.679 0.189 2.915 -0.169 0.218 -0.084
H13 0.823 0.094 2.045 0.069 0.046 -0.193
H14 0.485 1.530 2.965 -0.084 0.028 0.051
H15 -2.835 2.805 0.910 1.241 -0.210 0.949
H16 -1.706 3.220 2.275 0.167 1.034 0.698
H17 -2.678 1.742 2.295 0.032 -0.261 0.451
H18 -2.342 -0.276 0.817 0.275 0.053 0.083
H19 -2.853 -0.342 -1.588 -0.561 -0.071 -0.102
H20 -1.524 0.919 -1.878 -0.477 -0.777 0.214
H21 -1.193 -1.882 -0.614 -0.079 -0.478 0.106
H22 0.861 0.336 -1.271 0.154 1.159 -0.079
H23 1.072 -2.690 -1.037 0.426 1.248 -0.277
H24 3.486 -3.314 -1.504 -0.051 0.127 -0.014
H25 4.264 -0.155 -2.005 -0.139 0.037 0.035

**CS/N=C/C=C/[N+](=O)[O-]**

Energy above the relaxed shape: 3.285 eV

atom x y z Fx Fy Fz
C1 2.333 -2.526 -1.452 4.594 -0.681 0.722
S2 0.697 -2.336 -1.427 -5.460 2.371 0.914
N3 0.564 -0.752 -0.546 -1.303 0.375 0.733
C4 -0.634 -0.152 -0.114 4.732 -3.691 -3.110
C5 -0.490 1.115 0.515 -3.811 -0.059 0.595
C6 -1.704 1.730 0.869 -1.860 -5.967 -3.645
N7 -1.699 2.822 1.541 -2.619 7.703 4.690
O8 -0.625 3.318 1.944 -1.903 -0.211 -0.398
O9 -3.027 3.437 1.831 5.102 -2.508 -1.218
H10 2.686 -2.671 -0.385 0.130 0.278 -1.359
H11 2.838 -1.678 -1.957 -0.052 -0.519 0.472
H12 2.596 -3.469 -2.026 -0.567 1.073 0.648
H13 -1.462 -0.763 -0.491 -0.741 1.187 0.879
H14 0.407 1.579 0.867 0.551 -0.230 -0.321
H15 -2.826 1.332 0.644 3.206 0.879 0.397